# Dissociation curves (computed, gas phase, molecules kept rigid in the shapes that they have in contact, zero with the same shapes far apart, from a machine-learned potential, ±0.1 kcal/mol)

## NC/C(O)=N/O and dimethyl ether (COC), H···O

distance (Å),energy (kcal/mol)
1.35,-1.4
1.55,-8.1
1.75,-9.5
1.95,-8.8
2.15,-7.4
2.45,-5.4
2.75,-3.8
3.25,-2.1
3.75,-1.3
4.75,-0.5
5.75,-0.2
7.75,-0.1

## benzonitrile (N#Cc1ccccc1) and nitrogen (N#N), C···N

distance (Å),energy (kcal/mol)
3.08,-0.5
3.28,-1.3
3.48,-1.4
3.68,-1.3
3.88,-1.2
4.18,-0.9
4.48,-0.7
4.98,-0.4
5.48,-0.2
6.48,-0.1
7.48,0.0
9.48,0.0

## O=[N+]([O-])C[P@@H]Cl and formaldehyde (C=O), Cl···C

distance (Å),energy (kcal/mol)
3.22,-2.7
3.42,-4.4
3.62,-4.8
3.82,-4.5
4.02,-4.0
4.32,-3.2
4.62,-2.4
5.12,-1.5
5.62,-0.9
6.62,-0.4
7.62,-0.2
9.62,0.0

## methoxide (C[O-]) and ethylene (C=C), O···H

distance (Å),energy (kcal/mol)
1.46,-4.5
1.66,-9.0
1.86,-9.9
2.06,-9.4
2.26,-8.3
2.56,-6.5
2.86,-5.0
3.36,-3.2
3.86,-2.1
4.86,-1.0
5.86,-0.5
7.86,-0.2